Vibrations, calculated (isolated molecules, harmonic)

COC(=O)[C@H]1CCN[C@@H]1N[C@H]1CCCC[C@@H]1S(=O)(=O)CN, C13H25N3O4S

Frequencies (harmonic, cm-1): 22, 26, 42, 50, 63, 73, 83, 114, 120, 154, 162, 175, 182, 200, 216, 231, 250, 254, 273, 282, 308, 329, 331, 378, 386, 395, 436, 449, 465, 522, 544, 561, 584, 696, 716, 742, 756, 766, 806, 819, 828, 830, 853, 864, 880, 891, 916, 924, 931, 955, 959, 961, 979, 996, 1016, 1059, 1072, 1075, 1092, 1101, 1105, 1112, 1124, 1143, 1147, 1166, 1176, 1182, 1185, 1204, 1221, 1229, 1235, 1250, 1259, 1263, 1276, 1296, 1302, 1312, 1319, 1328, 1344, 1353, 1356, 1372, 1378, 1383, 1385, 1389, 1393, 1405, 1408, 1477, 1480, 1482, 1490, 1492, 1495, 1496, 1497, 1508, 1508, 1522, 1545, 1649, 1776, 3002, 3013, 3021, 3023, 3030, 3038, 3052, 3059, 3066, 3073, 3080, 3082, 3085, 3106, 3114, 3119, 3120, 3121, 3135, 3149, 3182, 3481, 3506, 3524, 3617
Zero-point energy: 10.871 eV
Entropy at 298.15 K (vibrations below 60 cm^-1 counted as 60): 641.9 J/(mol K)
Rotational constants (GHz): 0.449, 0.164, 0.149

C#C[C@H](C)OC[P@@](C)c1ccc(N(C)c2ncncc2Cl)cc1, C17H19ClN3OP

Frequencies (harmonic, cm-1): 10, 19, 27, 34, 40, 61, 80, 110, 114, 124, 128, 155, 175, 184, 192, 203, 211, 233, 247, 255, 267, 276, 295, 318, 359, 386, 410, 417, 431, 437, 450, 510, 518, 545, 575, 593, 609, 645, 646, 652, 675, 706, 725, 744, 760, 784, 806, 822, 835, 848, 857, 909, 921, 923, 945, 948, 972, 990, 1002, 1036, 1053, 1059, 1100, 1103, 1125, 1128, 1141, 1147, 1160, 1168, 1189, 1201, 1232, 1261, 1283, 1294, 1315, 1319, 1326, 1337, 1363, 1375, 1389, 1412, 1424, 1432, 1450, 1466, 1476, 1484, 1489, 1492, 1497, 1503, 1522, 1539, 1570, 1607, 1608, 1645, 2168, 2987, 2998, 3036, 3038, 3042, 3054, 3125, 3128, 3141, 3143, 3144, 3166, 3174, 3184, 3186, 3189, 3190, 3210, 3460
Zero-point energy: 8.964 eV
Entropy at 298.15 K (vibrations below 60 cm^-1 counted as 60): 679.5 J/(mol K)
Rotational constants (GHz): 0.574, 0.092, 0.085

CC(=O)/N=C/c1ccc(F)cc1, C9H8FNO

Frequencies (harmonic, cm-1): 40, 62, 93, 119, 130, 205, 231, 308, 371, 414, 426, 463, 517, 558, 608, 631, 646, 730, 793, 834, 855, 866, 912, 964, 993, 1003, 1025, 1032, 1070, 1111, 1171, 1224, 1260, 1278, 1320, 1331, 1391, 1408, 1448, 1475, 1482, 1552, 1635, 1655, 1675, 1766, 3056, 3060, 3128, 3175, 3186, 3207, 3220, 3221
Zero-point energy: 4.112 eV
Entropy at 298.15 K (vibrations below 60 cm^-1 counted as 60): 435.4 J/(mol K)
Rotational constants (GHz): 3.459, 0.367, 0.339